## Enthalpies of homolysis, calculated (gas phase, 298.15 K, from a machine-learned potential, ±2 kJ/mol)

### CC1CC1C=CCc1ccccc1

bond: radicals formed; enthalpy of homolysis (kJ/mol)
- C-H: CC1CC1C=C[CH]c1ccccc1 + [H]; 337
- C-C: [CH2]C=CC1CC1C + [c]1ccccc1; 365
- C-C: [CH]=CC1CC1C + [CH2]c1ccccc1; 376
- C-H: CC1C[C]1C=CCc1ccccc1 + [H]; 398
- C-C: [CH3] + [CH]1CC1C=CCc1ccccc1; 409
- C-H: [CH2]C1CC1C=CCc1ccccc1 + [H]; 411
- C-H: C[C]1CC1C=CCc1ccccc1 + [H]; 438
- C-H: CC1CC1[C]=CCc1ccccc1 + [H]; 449
- C-H: CC1[CH]C1C=CCc1ccccc1 + [H]; 453
- C-H: CC1CC1C=[C]Cc1ccccc1 + [H]; 455
- C-C: CC1[CH]C1 + [CH]=CCc1ccccc1; 464
- C-H: CC1CC1C=CCc1[c]cccc1 + [H]; 468
- C-H: CC1CC1C=CCc1cc[c]cc1 + [H]; 468
- C-H: CC1CC1C=CCc1c[c]ccc1 + [H]; 470

### CSC=NOC(=O)CCF

- N-O: CSC=[N] + [O]C(=O)CCF; 212
- C-S: [CH3] + O=C(CCF)ON=C[S]; 312
- C-O: CSC=N[O] + O=[C]CCF; 317
- C-S: C[S] + [CH]=NOC(=O)CCF; 346
- C-C: [CH2]C(=O)ON=CSC + [CH2]F; 367
- C-C: CSC=NO[C]=O + [CH2]CF; 381
- C-H: CSC=NOC(=O)[CH]CF + [H]; 401
- C-H: [CH2]SC=NOC(=O)CCF + [H]; 402
- C-H: CSC=NOC(=O)C[CH]F + [H]; 422
- C-H: CS[C]=NOC(=O)CCF + [H]; 431
- C-F: [CH2]CC(=O)ON=CSC + [F]; 470

### CC(=O)OCC=NCC(F)(F)F

- C-O: CC([O])=O + [CH2]C=NCC(F)(F)F; 319
- C-N: CC(=O)OCC=[N] + [CH2]C(F)(F)F; 322
- C-H: CC(=O)O[CH]C=NCC(F)(F)F + [H]; 363
- C-C: [CH2]N=CCOC(C)=O + F[C](F)F; 365
- C-C: [CH2]OC(C)=O + [CH]=NCC(F)(F)F; 374
- C-H: CC(=O)OCC=N[CH]C(F)(F)F + [H]; 380
- C-C: [CH3] + O=[C]OCC=NCC(F)(F)F; 401
- C-H: CC(=O)OC[C]=NCC(F)(F)F + [H]; 409
- C-H: [CH2]C(=O)OCC=NCC(F)(F)F + [H]; 414
- C-O: C[C]=O + [O]CC=NCC(F)(F)F; 419
- C-F: CC(=O)OCC=NC[C](F)F + [F]; 536

### OCC(O)Br

- C-Br: O[CH]CO + [Br]; 294
- C-C: [CH2]O + O[CH]Br; 369
- C-O: [OH] + [CH2]C(O)Br; 397
- C-H: O[CH]C(O)Br + [H]; 399
- C-H: OC[C](O)Br + [H]; 413
- C-O: OC[CH]Br + [OH]; 417
- O-H: [O]C(Br)CO + [H]; 447
- O-H: [O]CC(O)Br + [H]; 453

### CC(=O)C(C)CC(C)(C)C

- C-C: C[CH]C(C)=O + [CH2]C(C)(C)C; 331
- C-C: CC(=O)[CH]CC(C)(C)C + [CH3]; 331
- C-C: C[C]=O + C[CH]CC(C)(C)C; 339
- C-C: [CH3] + CC([C]=O)CC(C)(C)C; 353
- C-C: C[C](C)CC(C)C(C)=O + [CH3]; 361
- C-C: [CH2]C(C)C(C)=O + C[C](C)C; 361
- C-H: C[C](CC(C)(C)C)C(C)=O + [H]; 366
- C-H: [CH2]C(=O)C(C)CC(C)(C)C + [H]; 402
- C-H: CC(=O)C(C)[CH]C(C)(C)C + [H]; 415
- C-H: [CH2]C(CC(C)(C)C)C(C)=O + [H]; 424
- C-H: [CH2]C(C)(C)CC(C)C(C)=O + [H]; 425

### CSCCC(C)C

- C-S: C[S] + [CH2]CC(C)C; 305
- C-S: [CH3] + CC(C)CC[S]; 306
- C-C: [CH2]SC + [CH2]C(C)C; 341
- C-C: [CH2]CSC + C[CH]C; 362
- C-C: C[CH]CCSC + [CH3]; 369
- C-H: CS[CH]CC(C)C + [H]; 387
- C-H: [CH2]SCCC(C)C + [H]; 390
- C-H: CSCC[C](C)C + [H]; 404
- C-H: CSC[CH]C(C)C + [H]; 409
- C-H: [CH2]C(C)CCSC + [H]; 426

### NCCC(=O)Nc1cccc(N)c1

- C-C: [CH2]N + [CH2]C(=O)Nc1cccc(N)c1; 341
- C-N: NCC[C]=O + [NH]c1cccc(N)c1; 360
- C-N: [NH2] + [CH2]CC(=O)Nc1cccc(N)c1; 372
- C-C: [CH2]CN + Nc1cccc(N[C]=O)c1; 379
- N-H: [NH]c1cccc(NC(=O)CCN)c1 + [H]; 381
- C-H: N[CH]CC(=O)Nc1cccc(N)c1 + [H]; 391
- C-H: NC[CH]C(=O)Nc1cccc(N)c1 + [H]; 400
- N-H: NCCC(=O)[N]c1cccc(N)c1 + [H]; 411
- N-H: [NH]CCC(=O)Nc1cccc(N)c1 + [H]; 424
- C-N: NCCC(=O)Nc1c[c]ccc1 + [NH2]; 436
- C-N: [NH]C(=O)CCN + Nc1c[c]ccc1; 470
- C-H: NCCC(=O)Nc1c[c]cc(N)c1 + [H]; 470
- C-H: NCCC(=O)Nc1[c]c(N)ccc1 + [H]; 475
- C-H: NCCC(=O)Nc1cc[c]c(N)c1 + [H]; 476
- C-H: NCCC(=O)Nc1[c]ccc(N)c1 + [H]; 478